## Geometry and vibrations (computed, isolated molecules, Å, at the energy minimum)

### C[C@@H]1CCS[C@@H]1P(C)C, C7H15PS

Vibrational wavenumbers, cm⁻¹: 63, 79, 127, 185, 195, 204, 213, 225, 254, 271, 294, 346, 391, 520, 613, 675, 690, 706, 726, 804, 825, 830, 882, 890, 923, 940, 964, 973, 1011, 1050, 1078, 1089, 1172, 1194, 1204, 1272, 1292, 1308, 1314, 1329, 1347, 1375, 1420, 1465, 1467, 1476, 1481, 1484, 1495, 1503, 1512, 3010, 3020, 3023, 3036, 3038, 3049, 3070, 3094, 3108, 3111, 3113, 3119, 3122, 3127, 3129
Zero-point energy: 5.661 eV
Entropy at 298.15 K (vibrations below 60 cm^-1 counted as 60): 435.8 J/(mol K)
Rotational constants (GHz): 1.845, 0.915, 0.710

24
C[C@@H]1CCS[C@@H]1P(C)C C7H15PS
H 1.394 -0.483 -2.700
C -1.718 2.058 -0.205
H -2.449 -0.861 2.063
H 1.798 -2.637 -0.450
H 2.694 0.036 0.705
C 0.578 -0.497 -1.976
C -2.486 0.161 1.690
H -1.190 2.317 -1.123
H -0.266 0.039 -2.406
C 0.013 -0.014 0.476
P -1.760 0.229 0.004
H 2.575 -2.323 1.108
H 0.262 -1.530 -1.829
C 1.033 0.132 -0.664
H -1.960 0.815 2.388
H 1.225 1.196 -0.824
H -2.739 2.428 -0.292
S 0.249 -1.699 1.146
H 0.261 0.700 1.267
C 2.297 -0.545 -0.129
H -3.532 0.464 1.639
H -1.233 2.555 0.637
H 3.071 -0.616 -0.894
C 1.884 -1.925 0.369

### C[C@@H]1CCS[C@H]1P(C)C, C7H15PS

Vibrational wavenumbers, cm⁻¹: 43, 70, 149, 184, 191, 205, 212, 231, 236, 273, 340, 346, 402, 450, 522, 659, 697, 710, 732, 802, 829, 843, 878, 897, 916, 950, 957, 971, 1015, 1060, 1101, 1131, 1174, 1205, 1218, 1261, 1294, 1311, 1323, 1327, 1365, 1380, 1414, 1464, 1469, 1478, 1483, 1485, 1499, 1502, 1509, 3012, 3026, 3029, 3030, 3031, 3036, 3060, 3088, 3106, 3115, 3119, 3120, 3123, 3125, 3125
Zero-point energy: 5.660 eV
Entropy at 298.15 K (vibrations below 60 cm^-1 counted as 60): 436.9 J/(mol K)
Rotational constants (GHz): 1.592, 0.960, 0.745

24
C[C@@H]1CCS[C@H]1P(C)C C7H15PS
H -1.375 3.045 0.891
H -0.123 -1.681 -2.255
H 0.824 1.512 0.072
H -1.719 -1.614 1.180
C -1.995 2.149 0.869
P -0.996 0.702 1.397
H -2.473 -0.598 -0.074
H 1.772 -0.267 2.090
H 0.752 -0.572 -3.323
H -2.406 2.019 -0.133
C -2.167 -0.643 0.972
C 1.654 -0.839 -1.347
H 2.861 0.352 0.845
H 2.361 -0.040 -1.582
C 1.106 -0.622 0.059
C 0.200 0.617 -0.017
H -2.813 2.290 1.574
H -3.044 -0.541 1.612
H 2.795 -1.381 1.176
H 2.176 -1.793 -1.433
S -0.535 0.633 -1.697
C 0.466 -0.766 -2.292
C 2.196 -0.473 1.108
H 0.482 -1.487 0.307

### C/N=C(\CC(=O)OC)S(C)(=O)=O, C6H11NO4S

Vibrational wavenumbers, cm⁻¹: 20, 35, 54, 90, 120, 144, 162, 171, 194, 201, 245, 300, 304, 328, 353, 367, 422, 513, 532, 562, 605, 696, 774, 820, 916, 921, 972, 976, 1029, 1050, 1100, 1129, 1167, 1178, 1186, 1218, 1240, 1260, 1352, 1361, 1376, 1437, 1450, 1458, 1467, 1480, 1488, 1497, 1508, 1512, 1732, 1797, 3040, 3069, 3071, 3073, 3120, 3135, 3136, 3154, 3177, 3187, 3199
Zero-point energy: 4.874 eV
Entropy at 298.15 K (vibrations below 60 cm^-1 counted as 60): 494.4 J/(mol K)
Rotational constants (GHz): 1.251, 0.572, 0.460

23
C/N=C(\CC(=O)OC)S(C)(=O)=O C6H11NO4S
C -0.819 0.387 0.382
H -0.524 3.991 1.304
H -1.980 -1.379 -1.055
S -0.183 1.731 1.375
O 1.885 -1.994 0.274
H -1.797 -0.194 -2.350
O 0.902 -0.931 -1.445
O 1.232 1.768 1.130
O -0.657 1.539 2.716
H -0.887 -1.728 0.702
H 3.435 -1.481 -1.005
C -2.217 -0.359 -1.360
H -3.295 -0.236 -1.422
H 2.548 -2.951 -1.448
H -2.003 3.108 0.808
C -0.926 3.177 0.704
C -0.154 -0.921 0.720
N -1.692 0.670 -0.482
C 2.943 -2.369 -0.619
H -0.636 3.277 -0.336
H 0.273 -0.887 1.719
C 0.925 -1.256 -0.287
H 3.627 -2.961 -0.023

### N#C[C@@H](CN)Cc1ccccc1, C10H12N2

Vibrational wavenumbers, cm⁻¹: 39, 52, 82, 111, 158, 203, 246, 270, 323, 355, 412, 413, 476, 547, 603, 628, 636, 713, 756, 807, 837, 857, 864, 929, 935, 952, 992, 1008, 1019, 1023, 1050, 1067, 1108, 1137, 1172, 1193, 1199, 1201, 1237, 1302, 1314, 1339, 1358, 1368, 1385, 1429, 1486, 1494, 1517, 1534, 1633, 1654, 1664, 2286, 3009, 3057, 3063, 3097, 3125, 3165, 3176, 3188, 3196, 3208, 3501, 3592
Zero-point energy: 5.502 eV
Entropy at 298.15 K (vibrations below 60 cm^-1 counted as 60): 441.3 J/(mol K)
Rotational constants (GHz): 2.084, 0.529, 0.461

24
N#C[C@@H](CN)Cc1ccccc1 C10H12N2
C 2.903 -1.378 -0.964
C 2.519 -0.290 -1.741
H -0.063 -2.005 0.560
H -0.539 2.089 -0.192
N -3.659 2.287 0.124
H -1.474 0.403 -1.768
C -2.578 1.875 0.124
H 3.919 -1.744 -1.007
H 0.163 0.593 1.615
H -1.812 -0.670 -0.412
H -1.425 -0.339 3.057
C -0.853 0.985 1.614
H -2.675 0.335 2.269
H 0.913 1.016 -2.301
H 3.235 0.191 -2.392
H -0.853 1.916 2.189
C 1.210 0.175 -1.686
C -1.134 0.098 -0.779
C 1.972 -1.997 -0.138
C -1.222 1.314 0.163
C 0.269 -0.437 -0.859
H 2.263 -2.847 0.463
N -1.742 -0.040 2.145
C 0.663 -1.528 -0.085

### CC(=O)O/C=C(/O)Cc1ccc(F)cc1, C11H11FO3

Vibrational wavenumbers, cm⁻¹: 7, 17, 23, 52, 70, 103, 121, 168, 225, 311, 324, 345, 365, 374, 421, 425, 438, 465, 511, 549, 599, 612, 645, 658, 721, 788, 798, 829, 840, 867, 895, 931, 958, 965, 975, 1014, 1036, 1070, 1109, 1138, 1170, 1177, 1228, 1232, 1264, 1275, 1298, 1320, 1333, 1343, 1409, 1426, 1450, 1480, 1482, 1488, 1552, 1646, 1659, 1753, 1811, 3064, 3067, 3129, 3142, 3179, 3185, 3188, 3214, 3216, 3226, 3826
Zero-point energy: 5.455 eV
Entropy at 298.15 K (vibrations below 60 cm^-1 counted as 60): 511.6 J/(mol K)
Rotational constants (GHz): 1.103, 0.276, 0.238

26
CC(=O)O/C=C(/O)Cc1ccc(F)cc1 C11H11FO3
H -3.284 -1.740 1.429
C 1.360 -0.226 0.613
H -1.634 3.274 -0.208
H 1.886 -1.791 -2.139
H -3.618 -3.488 1.439
C -1.872 -2.929 0.376
H -1.059 0.984 0.596
C 1.029 1.173 0.151
F 0.073 4.942 -1.182
C -0.621 2.904 -0.245
C 0.385 3.708 -0.749
H 0.750 -0.489 1.474
C 1.700 3.289 -0.821
C 2.013 2.011 -0.367
H -0.072 -2.787 -1.324
O -1.944 -3.766 -0.483
H 2.453 3.950 -1.223
H -2.323 -2.800 2.451
C -2.844 -2.732 1.499
O -0.877 -2.011 0.452
H 3.036 1.664 -0.422
H 2.409 -0.281 0.909
C -0.286 1.632 0.203
C 0.095 -2.065 -0.541
C 1.133 -1.231 -0.468
O 2.112 -1.194 -1.421

### CC(=O)O/C=C(\O)Cc1ccc(F)cc1, C11H11FO3

Vibrational wavenumbers, cm⁻¹: 20, 32, 38, 60, 64, 90, 111, 176, 276, 282, 306, 314, 354, 420, 422, 425, 470, 507, 546, 566, 604, 618, 646, 651, 728, 773, 789, 831, 844, 871, 904, 950, 958, 972, 976, 1013, 1036, 1070, 1111, 1130, 1174, 1177, 1200, 1231, 1264, 1266, 1310, 1319, 1339, 1353, 1410, 1419, 1448, 1482, 1487, 1489, 1555, 1645, 1661, 1759, 1820, 3037, 3066, 3077, 3142, 3182, 3182, 3184, 3216, 3217, 3283, 3796
Zero-point energy: 5.464 eV
Entropy at 298.15 K (vibrations below 60 cm^-1 counted as 60): 512.2 J/(mol K)
Rotational constants (GHz): 0.928, 0.308, 0.252

26
CC(=O)O/C=C(\O)Cc1ccc(F)cc1 C11H11FO3
C -0.239 -1.703 -0.811
F -0.924 -4.182 2.397
C 0.693 4.390 1.206
C -1.770 -2.707 0.778
C 0.812 -2.389 -0.206
H -0.827 -0.778 -2.654
C -0.700 -3.370 1.350
H 0.201 4.918 0.394
H 0.888 -1.098 -2.530
H 1.768 4.510 1.082
H 1.398 -3.768 1.355
O 0.495 1.466 -2.608
C -1.527 -1.873 -0.307
H 0.633 2.357 -2.272
C 0.017 -0.768 -1.960
O 0.039 2.253 2.100
C 0.592 -3.230 0.879
H 0.040 0.501 0.586
H -2.763 -2.847 1.177
O 0.479 2.452 -0.102
H 0.392 4.798 2.165
C 0.357 2.932 1.164
H -2.352 -1.343 -0.765
C 0.230 1.094 -0.289
H 1.818 -2.264 -0.586
C 0.251 0.649 -1.545